**Calculated bonds broken and formed (isolated molecules, 298.15 K, bond dissociation enthalpies in kJ/mol, from a machine-learned potential, ±2 kJ/mol)**

CC(=O)Nc1cc(F)no1 + hydrogen fluoride, F -> fluoromethane, CF + O=CNc1cc(F)no1: ΔH 88 kJ/mol
  broken: C-C in CC(=O)Nc1cc(F)no1 380, F-H in hydrogen fluoride, F 570
  formed: C-F in fluoromethane, CF 461, C-H in O=CNc1cc(F)no1 401

CC(=O)Nc1cc([N+](=O)[O-])on1 + ammonia, N -> acetamide, CC(N)=O + Nc1cc([N+](=O)[O-])on1: ΔH 4 kJ/mol
  broken: C-N in CC(=O)Nc1cc([N+](=O)[O-])on1 370, N-H in ammonia, N 449
  formed: C-N in acetamide, CC(N)=O 410, N-H in Nc1cc([N+](=O)[O-])on1 405